Electron affinities of radicals, computed (isolated molecules, 298.15 K, machine-learned potential, ±2 kJ/mol)

radical: anion | electron affinity (kJ/mol)
[O]CCc1ocnc1Cl: [O-]CCc1ocnc1Cl | 220.9
CCC([O])CC: CCC([O-])CC | 192.5
CC(C)N1CC[N]CC1: CC(C)N1CC[N-]CC1 | 81.2
N#C[CH]NC(C(N)=O)C(=O)O: N#C[CH-]NC(C(N)=O)C(=O)O | 190.6
N#CC[N]C(C(N)=O)C(=O)O: N#CC[N-]C(C(N)=O)C(=O)O | 253.2
N#CCN[C](C(N)=O)C(=O)O: N#CCN[C-](C(N)=O)C(=O)O | 263.0
N#CCNC(C([NH])=O)C(=O)O: N#CCNC(C([NH-])=O)C(=O)O | 417.5
N#CCNC(C(N)=O)C([O])=O: N#CCNC(C(N)=O)C(=O)[O-] | 431.3